# Geometry, calculated (gas phase, Å, at the energy minimum)

44
C14H21N7O2
H 0.3830 -1.0409 -1.0160
H 3.0072 -2.8258 -0.6725
N 2.8925 2.8911 3.0186
N 3.0044 -2.1171 -1.3941
C -5.2294 0.4598 -2.7639
N 1.8808 3.0271 2.0185
C -3.5112 -0.2137 -1.4863
H 2.7445 1.7133 -0.0890
C 0.1524 1.8976 0.7606
H 2.1269 -2.1955 -1.8899
H 2.4859 2.8227 3.9453
C -5.8214 -0.8218 -2.7109
C 2.5064 1.0437 0.7438
C 3.1679 -0.7953 -0.8105
C 2.0630 -0.3046 0.1539
H -5.7193 1.2465 -3.3224
H 3.4678 3.7201 2.9889
H -0.6398 2.3429 1.3667
C 0.7590 -0.0928 -0.6281
H 3.2290 -0.0677 -1.6228
N -2.0873 -1.4410 -0.2127
N -4.0928 0.7842 -2.1681
H -6.7540 -0.9879 -3.2303
N -3.1457 -2.2129 -0.6136
C 1.4241 1.7134 1.5766
H -3.1773 -3.1706 -0.3267
H 3.4043 0.9236 1.3432
H 0.8110 -1.8048 1.2540
C -5.2245 -1.8476 -2.0092
H 4.3086 -1.7705 2.7609
H 0.9581 0.5671 -1.4769
O 3.8677 -1.3028 2.0483
H 4.1198 -0.7765 -0.2857
C -4.0217 -1.5186 -1.3774
O -1.4967 0.8017 -0.5460
C -0.3116 0.5598 0.2305
H -5.6616 -2.8343 -1.9552
N 2.5773 -1.8551 2.0927
H 1.0857 3.5381 2.3870
H 1.1999 1.0699 2.4422
C -2.2991 -0.2491 -0.7247
C 1.7969 -1.3519 1.2158
H -0.5839 -0.0941 1.0618
H 0.3532 2.5706 -0.0763

Structure: NC[C@@]1(/C=N\O)C[C@@H](NN)C[C@@H](Oc2n[nH]c3cccnc23)C1